Isomers (calculated, isolated molecules, 298.15 K)

C3H4F4S (±0.4 kcal/mol)

isomer: relative enthalpy (kcal/mol)
FCSCC(F)(F)F: 4.1
F[C@@H](CS)C(F)(F)F: 1.9
F[C@@H](S)CC(F)(F)F: 0.0

C4H8O3S (±0.18 kcal/mol)

C[S@@](=O)[C@H]1COCO1: 0.4
C[S@@](=O)[C@@H]1COCO1: 0.0

C5H6F2O3 (±0.2 kcal/mol)

O=C(/C=C(/O)C(F)F)CO: 7.4
O=C(/C=C(\O)C(F)F)CO: 0.0